Computed deprotonation enthalpy by substituent (gas phase, 298.15 K, ±3 kJ/mol)

substituent,molecule,product,deprotonation enthalpy (kJ/mol)
4-methylphenyl,Cc1ccc(CC(=O)N(C)CCC#N)cc1,Cc1ccc([CH-]C(=O)N(C)CCC#N)cc1,1470.1
4-nitrophenyl,CN(CCC#N)C(=O)Cc1ccc([N+](=O)[O-])cc1,CN(CCC#N)C(=O)[CH-]c1ccc([N+](=O)[O-])cc1,1395.3
cyclopropyl,CN(CCC#N)C(=O)CC1CC1,CN(CCC#N)C(=O)[CH-]C1CC1,1521.9
acetoxy,CC(=O)OCC(=O)N(C)CCC#N,CC(=O)O[CH-]C(=O)N(C)CCC#N,1508.2
H,CC(=O)N(C)CCC#N,[CH2-]C(=O)N(C)CCC#N,1542.0
2-oxopropyl,CC(=O)CCC(=O)N(C)CCC#N,CC(=O)C[CH-]C(=O)N(C)CCC#N,1495.1